Calculated positions (Å), a relaxed molecule. Atoms in the order of the SMILES, hydrogens last

{"atoms": ["C", "O", "S", "O", "O", "O", "C", "C", "N", "H", "H", "H", "H", "H"],
 "positions": [[-1.152, 0.382, -1.535], [0.245, 0.49, -1.165], [0.569, 1.318, 0.116], [-0.254, 2.459, 0.201], [1.979, 1.371, 0.185], [0.033, 0.362, 1.271], [0.739, -0.868, 1.463], [0.158, -1.93, 0.632], [-0.319, -2.759, -0.015], [-1.156, -0.252, -2.413], [-1.542, 1.369, -1.756], [-1.712, -0.085, -0.729], [1.795, -0.741, 1.235], [0.617, -1.121, 2.511]]}

Bonds of each atom but hydrogen, with their lengths:
C1: O2 1.449, H10 1.083, H11 1.084, H12 1.087
O2: C1 1.449, S3 1.559
S3: O2 1.559, O4 1.409, O5 1.413, O6 1.592
O4: S3 1.409
O5: S3 1.413
O6: S3 1.592, C7 1.431
C7: O6 1.431, C8 1.468, H13 1.088, H14 1.085
C8: C7 1.468, N9 1.155
N9: C8 1.155

Double bonds: S3=O4, S3=O5
Triple bond: C8#N9

SMILES: COS(=O)(=O)OCC#N